Bond lengths and angles, computed (gas phase, atoms numbered as in the SMILES, hydrogens last)

**CN(C)/C=C\C=C\c1ccc(C#N)cc1**

bond	length (Å)
C1-N2	1.449
N2-C3	1.442
N2-C4	1.371
C4=C5	1.358
C5-C6	1.442
C6=C7	1.350
C7-C8	1.458
C8:C9	1.401
C9:C10	1.385
C10:C11	1.395
C11-C12	1.432
C12#N13	1.159
C11:C14	1.399
C14:C15	1.382
C15:C8	1.404
C1-H16	1.089
C1-H17	1.096
C1-H18	1.087
C3-H19	1.087
C3-H20	1.088
C3-H21	1.096
C4-H22	1.083
C5-H23	1.083
C6-H24	1.079
C7-H25	1.085
C9-H26	1.082
C10-H27	1.080
C14-H28	1.080
C15-H29	1.081

angle	value (degrees)
C1-N2-C3	115.0
C1-N2-C4	116.8
C3-N2-C4	121.5
N2-C4-C5	132.2
C4-C5-C6	131.2
C5-C6-C7	122.4
C6-C7-C8	126.0
C7-C8-C9	118.9
C7-C8-C15	123.3
C9-C8-C15	117.8
C8-C9-C10	121.6
C9-C10-C11	119.7
C10-C11-C12	120.3
C10-C11-C14	119.7

**CN(C)/C=C/C=C/c1ccc(F)cc1**

bond	length (Å)
C1-N2	1.449
N2-C3	1.444
N2-C4	1.377
C4=C5	1.351
C5-C6	1.443
C6=C7	1.347
C7-C8	1.462
C8:C9	1.399
C9:C10	1.390
C10:C11	1.381
C11-F12	1.345
C11:C13	1.385
C13:C14	1.387
C14:C8	1.402
C1-H15	1.097
C1-H16	1.088
C1-H17	1.088
C3-H18	1.098
C3-H19	1.088
C3-H20	1.087
C4-H21	1.084
C5-H22	1.082
C6-H23	1.086
C7-H24	1.086
C9-H25	1.082
C10-H26	1.080
C13-H27	1.080
C14-H28	1.081

angle	value (degrees)
C1-N2-C3	114.5
C1-N2-C4	116.1
C3-N2-C4	117.2
N2-C4-C5	127.1
C4-C5-C6	121.7
C5-C6-C7	123.9
C6-C7-C8	126.8
C7-C8-C9	118.8
C7-C8-C14	123.4
C9-C8-C14	117.8
C8-C9-C10	121.8
C9-C10-C11	118.4
C10-C11-F12	119.1
C10-C11-C13	122.0